Conformers (calculated, isolated molecules, atoms numbered as in the SMILES, hydrogens last, ±0.4 kJ/mol)

**COc1ccc(COC(C)=N)cc1**

{"conformer": "1", "shape": "C1-O2-C3-C4 -1°; C5-C6-C7-O8 -140°; C6-C7-O8-C9 73°; C7-O8-C9-C10 178°", "relative_energy_kj_per_mol": 0.00}
{"conformer": "2", "shape": "C1-O2-C3-C4 179°; C5-C6-C7-O8 144°; C6-C7-O8-C9 -73°; C7-O8-C9-C10 -178°", "relative_energy_kj_per_mol": 0.38}
{"conformer": "3", "shape": "C1-O2-C3-C4 -180°; C5-C6-C7-O8 -63°; C6-C7-O8-C9 180°; C7-O8-C9-C10 -178°", "relative_energy_kj_per_mol": 0.98}
{"conformer": "4", "shape": "C1-O2-C3-C4 1°; C5-C6-C7-O8 -58°; C6-C7-O8-C9 178°; C7-O8-C9-C10 -178°", "relative_energy_kj_per_mol": 1.77}
{"conformer": "5", "shape": "C1-O2-C3-C4 0°; C5-C6-C7-O8 37°; C6-C7-O8-C9 -178°; C7-O8-C9-C10 178°", "relative_energy_kj_per_mol": 2.31}

**Sc1cc[nH]n1**

{"conformer": "1", "shape": "H7-S1-C2-C3 178°", "relative_energy_kj_per_mol": 0.00}
{"conformer": "2", "shape": "H7-S1-C2-C3 -1°", "relative_energy_kj_per_mol": 3.18}

10
Sc1cc[nH]n1 conformer 1, 0.00 kJ/mol
S -1.287 1.410 1.743
C -0.433 0.428 0.572
C 0.625 0.858 -0.257
C 0.958 -0.259 -0.987
N 0.132 -1.244 -0.582
N -0.733 -0.850 0.375
H -2.127 0.433 2.100
H 1.069 1.835 -0.312
H 1.703 -0.419 -1.746
H 0.094 -2.192 -0.907

10
Sc1cc[nH]n1 conformer 2, 3.18 kJ/mol
S -1.904 0.281 -1.757
C -0.632 0.252 -0.550
C 0.117 -0.839 -0.059
C 0.964 -0.277 0.868
N 0.694 1.044 0.885
N -0.281 1.396 0.023
H -1.849 -1.029 -2.013
H 0.047 -1.873 -0.340
H 1.718 -0.710 1.500
H 1.125 1.755 1.444

**C#Cc1ncnc2c1[C@H](C#Cc1ccc(C(C)(C)C)cc1)CCN2**

{"conformer": "1", "shape": "C14-C15-C16-C17 -120°", "relative_energy_kj_per_mol": 0.00}
{"conformer": "2", "shape": "C14-C15-C16-C17 -120°", "relative_energy_kj_per_mol": 0.30}
{"conformer": "3", "shape": "C14-C15-C16-C17 -121°", "relative_energy_kj_per_mol": 0.82}
{"conformer": "4", "shape": "C14-C15-C16-C17 -121°", "relative_energy_kj_per_mol": 11.79}
{"conformer": "5", "shape": "C14-C15-C16-C17 119°", "relative_energy_kj_per_mol": 12.38}

**c1ccc(CS[C@H]2CC[C@H]3CCCC[C@H]3C2)cc1**

{"conformer": "1", "shape": "C3-C4-C5-S6 113°; C4-C5-S6-C7 -55°; C5-S6-C7-C8 168°", "relative_energy_kj_per_mol": 0.00}
{"conformer": "2", "shape": "C3-C4-C5-S6 -64°; C4-C5-S6-C7 -56°; C5-S6-C7-C8 174°", "relative_energy_kj_per_mol": 0.28}
{"conformer": "3", "shape": "C3-C4-C5-S6 115°; C4-C5-S6-C7 -57°; C5-S6-C7-C8 175°", "relative_energy_kj_per_mol": 2.23}
{"conformer": "4", "shape": "C3-C4-C5-S6 -57°; C4-C5-S6-C7 -64°; C5-S6-C7-C8 -48°", "relative_energy_kj_per_mol": 2.64}
{"conformer": "5", "shape": "C3-C4-C5-S6 -58°; C4-C5-S6-C7 -66°; C5-S6-C7-C8 -47°", "relative_energy_kj_per_mol": 6.11}

**c1ccc(CS[C@H]2CC[C@@H]3CCCC[C@H]3C2)cc1**

{"conformer": "1", "shape": "C3-C4-C5-S6 -68°; C4-C5-S6-C7 -56°; C5-S6-C7-C8 169°; S6 on C7 equatorial; C11 on C10 equatorial; C14 on C15 equatorial; C9 on C10 equatorial; C16 on C15 equatorial", "relative_energy_kj_per_mol": 0.00}
{"conformer": "2", "shape": "C3-C4-C5-S6 -109°; C4-C5-S6-C7 59°; C5-S6-C7-C8 146°; S6 on C7 equatorial; C11 on C10 equatorial; C14 on C15 equatorial; C9 on C10 equatorial; C16 on C15 equatorial", "relative_energy_kj_per_mol": 2.78}
{"conformer": "3", "shape": "C3-C4-C5-S6 -69°; C4-C5-S6-C7 -59°; C5-S6-C7-C8 93°; S6 on C7 equatorial; C11 on C10 equatorial; C14 on C15 equatorial; C9 on C10 equatorial; C16 on C15 equatorial", "relative_energy_kj_per_mol": 3.95}
{"conformer": "4", "shape": "C3-C4-C5-S6 -123°; C4-C5-S6-C7 65°; C5-S6-C7-C8 -80°; S6 on C7 equatorial; C11 on C10 equatorial; C14 on C15 equatorial; C9 on C10 equatorial; C16 on C15 equatorial", "relative_energy_kj_per_mol": 5.40}

**CC(C)(C)C[C@H](C=O)Oc1ccccc1**

{"conformer": "1", "shape": "C1-C2-C5-C6 -176°; C2-C5-C6-C7 -162°; C5-C6-C7-O8 76°; C5-C6-O9-C10 -165°; C6-O9-C10-C11 173°", "relative_energy_kj_per_mol": 0.00}
{"conformer": "2", "shape": "C1-C2-C5-C6 180°; C2-C5-C6-C7 -88°; C5-C6-C7-O8 109°; C5-C6-O9-C10 -169°; C6-O9-C10-C11 180°", "relative_energy_kj_per_mol": 5.20}
{"conformer": "3", "shape": "C1-C2-C5-C6 53°; C2-C5-C6-C7 -167°; C5-C6-C7-O8 -116°; C5-C6-O9-C10 -161°; C6-O9-C10-C11 -7°", "relative_energy_kj_per_mol": 6.94}
{"conformer": "4", "shape": "C1-C2-C5-C6 -63°; C2-C5-C6-C7 -86°; C5-C6-C7-O8 107°; C5-C6-O9-C10 -76°; C6-O9-C10-C11 172°", "relative_energy_kj_per_mol": 8.74}